# Isomers, computed (gas phase, 298.15 K)

## C7H10NO2P (±0.02 eV)

isomer: enthalpy above the lowest of these (eV)
C#C/C=N\OC(=O)CP(C)C: 4.008
CC(=O)c1cc(P(C)C)on1: 2.147
CP(C)CC(=O)C(=O)CC#N: 1.352
CP(C)C(=O)CC(=O)CC#N: 1.298
CP(C)c1ccc(C(=O)O)[nH]1: 0.078
CP(C)n1ccc(C(=O)O)c1: 0.000

## C7H7NO2 (±0.009 eV)

C=C(/C=C\C(=O)O)CC#N: 0.227
C=C(/C=C/C(=O)O)CC#N: 0.000

## C4H9NO3S2 (±0.02 eV)

C[S@@](=O)[C@@H]1N[C@H]1S(C)(=O)=O: 2.288
CC(=O)CNS(=O)(=O)CS: 0.432
CS(=O)(=O)CC(=O)NCS: 0.000

## C7H14OS (±0.018 eV)

CSCC(=O)CC(C)C: 0.068
CC(C)(C)CC(=O)CS: 0.000

## C8H10O5 (±0.01 eV)

O=C(C[C@@H]1CO1)OC(=O)C[C@@H]1CO1: 0.013
O=C(C[C@H]1CO1)OC(=O)C[C@@H]1CO1: 0.000

## C9H10O3 (±0.01 eV)

C#C[C@@H]1CC[C@H](OC(C)=O)C1=O: 0.061
C#C[C@@H]1CC[C@@H](OC(C)=O)C1=O: 0.000

## C6H11ClN6O4S (±0.012 eV)

CS(=O)(=O)C[C@@H](CN(O)/C=N\O)n1nnnc1Cl: 0.046
CS(=O)(=O)C[C@@H](CN(O)/C=N/O)n1nnnc1Cl: 0.000

## C13H18N2O5S (±0.013 eV)

COC(=O)[C@@H]1CCc2oc(O[C@@H](NO)[C@H]3CCCS3)nc21: 0.032
COC(=O)[C@@H]1CCc2oc(O[C@H](NO)[C@H]3CCCS3)nc21: 0.031
COC(=O)[C@@H]1CCc2oc(O[C@H](NO)[C@@H]3CCCS3)nc21: 0.009
COC(=O)[C@@H]1CCc2oc(O[C@@H](NO)[C@@H]3CCCS3)nc21: 0.000